Calculated positions (Å), displacements from the relaxed shape (Å), forces (kcal/mol/Å, ±0.2) and work on the way back, half of force times distance (kcal/mol), distorted molecules. Atoms in the order of the SMILES, hydrogens last

# NC(=O)C[SiH2]Br

Positions:
N1 0.378 2.116 -0.526
C2 0.430 0.977 0.120
O3 0.643 1.088 1.438
C4 -0.151 -0.218 -0.607
Si5 -0.023 -1.538 0.843
Br6 -0.621 -3.640 0.079
H7 -0.186 2.264 -1.437
H8 0.604 3.212 -0.168
H9 0.536 -0.479 -1.357
H10 -1.214 -0.366 -1.076
H11 1.486 -1.942 1.428
H12 -0.999 -1.295 1.987

Displacements:
N1 0.187 -0.016 0.104
C2 0.179 -0.031 -0.002
O3 0.015 0.071 0.154
C4 0.024 0.067 -0.081
Si5 0.068 0.052 0.029
Br6 0.152 -0.151 0.217
H7 -0.096 0.160 0.154
H8 0.111 0.214 0.058
H9 0.043 0.061 -0.006
H10 -0.033 -0.157 -0.134
H11 0.207 -0.113 0.154
H12 0.025 0.022 0.077

Forces:
N1 -13.8 154.2 -81.4
C2 -50.6 47.4 135.9
O3 -1.9 -52.0 -119.3
C4 -16.3 -49.5 45.3
Si5 30.2 -25.0 22.8
Br6 1.8 21.7 1.0
H7 36.3 -26.7 46.4
H8 -11.8 -109.3 -8.2
H9 20.5 -13.5 -26.4
H10 40.9 30.8 26.5
H11 -49.2 21.9 -22.6
H12 14.0 -0.1 -20.1

Work:
N1 6.8
C2 5.4
O3 11.0
C4 3.7
Si5 -0.7
Br6 1.4
H7 0.3
H8 12.6
H9 -0.1
H10 4.9
H11 8.1
H12 0.6

Sum of the work: 53.9 kcal/mol. Energy above the relaxed shape: 56.2 kcal/mol

# Oc1ccc(-c2ccco2)s1

Positions:
O1 -2.840 -2.666 1.411
C2 -1.806 -1.833 1.255
C3 -0.826 -1.443 2.105
C4 0.102 -0.535 1.501
C5 -0.201 -0.224 0.191
C6 0.503 0.661 -0.739
C7 0.252 1.028 -2.060
C8 1.347 1.926 -2.351
C9 2.035 2.057 -1.252
O10 1.599 1.303 -0.229
S11 -1.576 -1.051 -0.338
H12 -2.806 -3.017 2.285
H13 -0.702 -1.817 3.113
H14 0.984 -0.081 2.006
H15 -0.555 0.648 -2.632
H16 1.460 2.396 -3.307
H17 2.938 2.637 -1.030

Displacements:
O1 -0.015 -0.009 -0.005
C2 -0.027 -0.018 0.019
C3 -0.032 -0.007 0.008
C4 -0.011 -0.014 0.012
C5 0.003 0.006 -0.002
C6 0.017 0.011 -0.020
C7 -0.021 0.021 -0.044
C8 0.031 0.003 0.005
C9 -0.045 0.004 -0.007
O10 0.009 0.020 0.004
S11 0.051 0.025 -0.023
H12 -0.018 -0.019 -0.028
H13 0.017 -0.027 -0.001
H14 0.016 0.010 0.018
H15 -0.029 -0.011 0.015
H16 -0.014 -0.020 -0.009
H17 -0.023 0.016 -0.015

Forces:
O1 -8.8 1.6 -19.5
C2 15.5 23.9 -33.0
C3 14.5 2.7 5.0
C4 16.6 17.1 -2.3
C5 23.9 9.5 11.5
C6 -23.6 -9.1 -0.8
C7 34.1 -7.4 57.9
C8 -58.7 -11.7 -58.8
C9 77.4 34.6 42.3
O10 -21.9 -11.8 -10.6
S11 -31.7 -26.4 13.9
H12 -0.6 -9.1 20.3
H13 -3.5 0.9 -0.6
H14 -21.0 -12.4 -8.8
H15 -7.6 -0.9 -13.1
H16 8.8 5.9 0.7
H17 -13.4 -7.3 -4.1

Work:
O1 -0.1
C2 0.7
C3 0.2
C4 0.2
C5 -0.1
C6 0.2
C7 1.7
C8 1.1
C9 1.8
O10 0.2
S11 1.3
H12 0.2
H13 0.0
H14 0.3
H15 0.0
H16 0.1
H17 -0.1

Sum of the work: 7.9 kcal/mol. Energy above the relaxed shape: 8.0 kcal/mol

# C[C@H](O)[C@H](O)OC(F)(F)F

Positions:
C1 -0.680 -1.409 -0.930
C2 -0.852 0.109 -0.817
O3 -0.454 0.902 -2.069
C4 -0.420 0.624 0.372
O5 -0.587 1.820 0.530
O6 1.008 0.283 0.256
C7 1.577 0.017 1.682
F8 2.845 -0.241 1.514
F9 1.320 1.118 2.438
F10 0.974 -0.973 2.348
H11 -1.202 -2.101 -0.329
H12 0.443 -1.595 -1.124
H13 -1.286 -1.743 -1.894
H14 -1.976 0.246 -0.811
H15 0.469 0.570 -1.946
H16 -0.853 0.063 1.236
H17 -0.482 2.192 -0.359

Displacements:
C1 0.028 0.009 0.170
C2 0.088 0.047 0.075
O3 -0.084 0.049 -0.142
C4 -0.001 0.047 -0.070
O5 0.035 -0.110 -0.045
O6 0.011 0.014 -0.189
C7 0.031 -0.011 0.040
F8 0.001 -0.080 0.041
F9 -0.050 0.096 -0.071
F10 -0.064 0.101 0.134
H11 -0.059 -0.107 -0.046
H12 0.086 0.042 0.012
H13 -0.118 -0.008 0.139
H14 0.029 -0.043 0.103
H15 -0.085 -0.027 0.064
H16 0.036 -0.014 -0.050
H17 -0.034 -0.127 -0.068

Forces:
C1 25.2 4.1 -117.6
C2 -156.1 -65.4 -127.3
O3 34.6 -54.9 79.2
C4 74.7 -149.6 82.5
O5 -28.7 210.6 12.7
O6 58.6 -28.1 123.5
C7 -50.3 39.6 -62.0
F8 -8.3 6.5 9.9
F9 24.0 -22.5 -20.1
F10 10.3 3.2 -24.1
H11 1.1 -2.3 46.8
H12 -44.9 -9.1 13.5
H13 37.4 22.3 26.9
H14 21.9 2.3 -3.0
H15 -6.4 24.0 -31.8
H16 8.6 0.8 -14.6
H17 -1.7 18.4 5.4

Work:
C1 9.6
C2 13.2
O3 8.4
C4 6.4
O5 12.4
O6 11.5
C7 2.2
F8 0.1
F9 1.0
F10 1.8
H11 1.0
H12 2.0
H13 0.4
H14 -0.1
H15 1.1
H16 -0.5
H17 1.3

Sum of the work: 71.8 kcal/mol. Energy above the relaxed shape: 71.3 kcal/mol

# Fc1ccc([C@H]2C[C@@H]2C(F)(F)F)cc1

Positions:
F1 -0.816 -1.039 4.453
C2 -0.708 -0.730 3.150
C3 -0.025 -1.593 2.314
C4 0.086 -1.261 0.969
C5 -0.476 -0.086 0.471
C6 -0.371 0.241 -0.980
C7 0.129 1.582 -1.434
C8 0.990 0.364 -1.600
C9 1.226 -0.198 -2.956
F10 2.269 0.383 -3.562
F11 0.166 -0.045 -3.761
F12 1.491 -1.512 -2.902
C13 -1.157 0.758 1.346
C14 -1.279 0.444 2.695
H15 0.409 -2.497 2.714
H16 0.618 -1.922 0.298
H17 -1.200 -0.250 -1.681
H18 0.437 2.288 -0.679
H19 -0.312 2.006 -2.323
H20 1.845 0.258 -0.948
H21 -1.594 1.674 0.970
H22 -1.800 1.090 3.385

Displacements:
F1 0.000 0.000 0.000
C2 0.000 0.000 0.000
C3 0.000 0.000 0.000
C4 0.000 0.000 0.000
C5 0.000 0.000 0.000
C6 0.000 0.000 0.000
C7 0.000 0.000 0.000
C8 0.000 0.000 0.000
C9 0.000 0.000 0.000
F10 0.000 0.000 0.000
F11 0.000 0.000 0.000
F12 0.000 0.000 0.000
C13 0.000 0.000 0.000
C14 0.000 0.000 0.000
H15 0.000 0.000 0.000
H16 0.000 0.000 0.000
H17 -0.076 -0.045 -0.064
H18 0.000 0.000 0.000
H19 0.000 0.000 0.000
H20 0.000 0.000 0.000
H21 0.000 0.000 0.000
H22 0.000 0.000 0.000

Forces:
F1 0.0 0.1 -0.5
C2 0.0 -0.3 0.9
C3 0.1 0.1 -0.8
C4 -0.2 -0.1 1.0
C5 -0.9 -0.9 -1.7
C6 -40.4 -23.6 -34.0
C7 -2.0 -0.4 -1.2
C8 -1.1 -1.5 -0.6
C9 -0.3 -0.3 -1.1
F10 -0.2 -0.1 0.4
F11 0.7 0.0 0.0
F12 0.0 0.7 0.1
C13 -0.4 0.7 0.4
C14 0.3 0.0 -0.9
H15 0.0 0.0 0.1
H16 0.1 -0.3 -0.3
H17 44.0 25.8 37.3
H18 -0.1 0.1 0.3
H19 0.4 0.1 0.3
H20 0.2 -0.2 0.1
H21 0.0 -0.3 -0.1
H22 -0.2 0.2 0.2

Work:
F1 0.0
C2 0.0
C3 0.0
C4 0.0
C5 0.0
C6 0.0
C7 0.0
C8 0.0
C9 0.0
F10 0.0
F11 0.0
F12 0.0
C13 0.0
C14 0.0
H15 0.0
H16 0.0
H17 3.4
H18 0.0
H19 0.0
H20 0.0
H21 0.0
H22 0.0

Sum of the work: 3.4 kcal/mol. Energy above the relaxed shape: 3.8 kcal/mol